**Reaction thermochemistry, computed (isolated molecules, 298.15 K, ±1.8 to 5 kJ/mol)**

reaction: reaction enthalpy (kJ/mol) | ΔG (kJ/mol) | log10 K
CSc1nc(C(C)=O)[nH]c1[N+](=O)[O-] + water, O -> CSc1c[nH]c(C(C)=O)n1 + nitric acid, O[N+](=O)[O-]: 116 | 108 | -18.9
COc1ccc(C2OC2CCO)cc1Cl + hydrogen chloride, Cl -> COc1ccc(C2OC2CCO)cc1 + chlorine, ClCl: 115 | 112 | -19.7
O=C(Oc1nc([N+](=O)[O-])cnc1B(O)O)C1SCCC1CCO + water, O -> O=C(Oc1nccnc1B(O)O)C1SCCC1CCO + nitric acid, O[N+](=O)[O-]: 101 | 96 | -16.8
hydrogen cyanide, C#N + CCOC(=O)NCBr -> N#CCOC(=O)NCBr + methane, C: -7 | -6 | 1.0
OCC(Cl)CCl -> OC=CCCl + hydrogen chloride, Cl: 52 | 7 | -1.2
CN=C(C)COC(=O)C(O)O + water, O -> CC(=O)COC(=O)C(O)O + methylamine, CN: 3 | 1 | -0.2